# Reaction thermochemistry (calculated, gas phase, 298.15 K, ±0.8 kcal/mol)

| reaction | heat of reaction (kcal/mol) | ΔG (kcal/mol) |
| --- | --- | --- |
| CC(=O)Nc1nc(C(F)(F)F)cs1 + O[N+](=O)[O-] (nitric acid) = CC(=O)Nc1nc(C(F)(F)F)c([N+](=O)[O-])s1 + O (water) | -18.4 | -16.6 |
| CC(=O)Nc1nc(C(F)(F)F)cs1 + C (methane) = CC (ethane) + O=CNc1nc(C(F)(F)F)cs1 | 9.9 | 9.7 |
| CC(=O)Nc1nc(C(F)(F)F)cs1 + O (water) = CC(=O)O (acetic acid) + Nc1nc(C(F)(F)F)cs1 | 2.8 | 1.2 |
| CC(=O)Nc1nc(C(F)(F)F)cs1 + ClCl (chlorine) = O=C(CCl)Nc1nc(C(F)(F)F)cs1 + Cl (hydrogen chloride) | -25.4 | -24.3 |
| CC(=O)Nc1nc(C(F)(F)F)cs1 + ClCl (chlorine) = CC(=O)Nc1nc(C(F)(F)F)c(Cl)s1 + Cl (hydrogen chloride) | -21.5 | -21.0 |
| O=CC=NOC(=O)COc1ccccc1 + ClCl (chlorine) = O=CC=NOC(=O)COc1ccccc1Cl + Cl (hydrogen chloride) | -27.4 | -26.6 |
| O=CC=NOC(=O)COc1ccccc1 + OO (hydrogen peroxide) = O=C(O)C=NOC(=O)COc1ccccc1 + O (water) | -85.6 | -83.6 |
| O=CC=NOC(=O)COc1ccccc1 + ClCl (chlorine) = O=CC=NOC(=O)COc1ccc(Cl)cc1 + Cl (hydrogen chloride) | -26.8 | -25.8 |
| O=CC=NOC(=O)COc1ccccc1 + O[N+](=O)[O-] (nitric acid) = O=CC=NOC(=O)COc1ccccc1[N+](=O)[O-] + O (water) | -24.7 | -22.8 |
| O=CC=NOC(=O)COc1ccccc1 + CN (methylamine) = CN=CC=NOC(=O)COc1ccccc1 + O (water) | -8.7 | -7.2 |
| O=CC=NOC(=O)COc1ccccc1 + ClCl (chlorine) = O=CC=NOC(=O)C(Cl)Oc1ccccc1 + Cl (hydrogen chloride) | -26.7 | -26.3 |
| O=CC=NOC(=O)COc1ccccc1 + [H][H] (hydrogen) = O=C(COc1ccccc1)ON=CCO | -19.4 | -10.7 |
| O=CC=NOC(=O)COc1ccccc1 + O (water) = O=C(COc1ccccc1)ON=CC(O)O | -6.7 | 4.9 |
| NC(=O)c1ccc(C(F)(F)F)[nH]1 + ClCl (chlorine) = NC(=O)c1cc(Cl)c(C(F)(F)F)[nH]1 + Cl (hydrogen chloride) | -25.4 | -25.3 |
| NC(=O)c1ccc(C(F)(F)F)[nH]1 + O[N+](=O)[O-] (nitric acid) = NC(=O)c1cc([N+](=O)[O-])c(C(F)(F)F)[nH]1 + O (water) | -25.3 | -23.7 |
| NC(=O)c1ccc(C(F)(F)F)[nH]1 + C (methane) = Cc1ccc(C(N)=O)[nH]1 + FC(F)F (fluoroform) | 2.3 | 0.4 |
| NC(=O)c1ccc(C(F)(F)F)[nH]1 + O[N+](=O)[O-] (nitric acid) = NC(=O)c1[nH]c(C(F)(F)F)cc1[N+](=O)[O-] + O (water) | -29.3 | -26.8 |
| NC(=O)c1ccc(C(F)(F)F)[nH]1 + C (methane) = Cc1ccc(C(F)(F)F)[nH]1 + NC=O (formamide) | 10.7 | 8.2 |
| NC(=O)c1ccc(C(F)(F)F)[nH]1 + O (water) = N (ammonia) + O=C(O)c1ccc(C(F)(F)F)[nH]1 | 1.6 | 2.2 |
| NC(=O)c1ccc(C(F)(F)F)[nH]1 + ClCl (chlorine) = NC(=O)c1[nH]c(C(F)(F)F)cc1Cl + Cl (hydrogen chloride) | -27.6 | -26.6 |